Bonds broken and formed (computed, isolated molecules, 298.15 K, bond dissociation enthalpies in kcal/mol, machine-learned potential, ±0.5 kcal/mol)

CS(=O)(=O)c1cccc(C=O)n1 + ClCl (chlorine) → CS(=O)(=O)c1cccc(Cl)n1 + O=CCl
Broken: C-C in CS(=O)(=O)c1cccc(C=O)n1 94.1, Cl-Cl in ClCl (chlorine) 57.8
Formed: C-Cl in CS(=O)(=O)c1cccc(Cl)n1 93.2, C-Cl in O=CCl 82.9
ΔH = 151.9 - 176.1 = -24.2 kcal/mol

CS(=O)(=O)c1cccc(Cl)n1 + Cl (hydrogen chloride) → ClCl (chlorine) + CS(=O)(=O)c1ccccn1 (2-methylsulfonylpyridine)
Broken: Cl-C in CS(=O)(=O)c1cccc(Cl)n1 93.2, Cl-H in Cl (hydrogen chloride) 103.0
Formed: Cl-Cl in ClCl (chlorine) 57.8, C-H in CS(=O)(=O)c1ccccn1 (2-methylsulfonylpyridine) 108.7
ΔH = 196.2 - 166.5 = 29.7 kcal/mol

CS(=O)(=O)c1cccc(O)n1 + O (water) → OO (hydrogen peroxide) + CS(=O)(=O)c1ccccn1 (2-methylsulfonylpyridine)
Broken: O-C in CS(=O)(=O)c1cccc(O)n1 115.8, O-H in O (water) 118.6
Formed: O-O in OO (hydrogen peroxide) 50.1, C-H in CS(=O)(=O)c1ccccn1 (2-methylsulfonylpyridine) 108.7
ΔH = 234.4 - 158.8 = 75.6 kcal/mol

CSc1cccc(C(=O)O)n1 + C (methane) → CC(=O)O (acetic acid) + CSc1ccccn1 (2-methylthiopyridine)
Broken: C-C in CSc1cccc(C(=O)O)n1 102.5, C-H in C (methane) 104.7
Formed: C-C in CC(=O)O (acetic acid) 93.8, C-H in CSc1ccccn1 (2-methylthiopyridine) 107.6
ΔH = 207.2 - 201.4 = 5.8 kcal/mol

CSc1cccc(C(C)=O)n1 + S (hydrogen sulfide) → CS (methanethiol) + CC(=O)c1cccc(S)n1
Broken: C-S in CSc1cccc(C(C)=O)n1 74.0, S-H in S (hydrogen sulfide) 90.9
Formed: C-S in CS (methanethiol) 74.4, S-H in CC(=O)c1cccc(S)n1 86.1
ΔH = 164.9 - 160.5 = 4.4 kcal/mol